Bond strengths, calculated (isolated molecules, 298.15 K, ±2 kJ/mol)

ON=C(CC1CCC1)c1ccc(F)cc1

| bond | radicals formed | bond dissociation enthalpy (kJ/mol) |
| --- | --- | --- |
| N-O | [OH] (hydroxyl radical) + [N]=C(CC1CCC1)c1ccc(F)cc1 | 260 |
| C-C | ON=[C]c1ccc(F)cc1 + [CH2]C1CCC1 | 394 |
| C-C | [CH2]C(=NO)c1ccc(F)cc1 + [CH]1CCC1 | 327 |
| C-C | ON=[C]CC1CCC1 + Fc1cc[c]cc1 | 461 |
| C-F | ON=C(CC1CCC1)c1cc[c]cc1 + [F] (fluorine atom) | 530 |
| O-H | [O]N=C(CC1CCC1)c1ccc(F)cc1 + [H] (hydrogen atom) | 349 |
| C-H | ON=C([CH]C1CCC1)c1ccc(F)cc1 + [H] (hydrogen atom) | 368 |
| C-H | ON=C(C[C]1CCC1)c1ccc(F)cc1 + [H] (hydrogen atom) | 409 |
| C-H | ON=C(CC1[CH]CC1)c1ccc(F)cc1 + [H] (hydrogen atom) | 421 |
| C-H | ON=C(CC1C[CH]C1)c1ccc(F)cc1 + [H] (hydrogen atom) | 419 |
| C-H | ON=C(CC1CCC1)c1[c]cc(F)cc1 + [H] (hydrogen atom) | 467 |
| C-H | ON=C(CC1CCC1)c1c[c]c(F)cc1 + [H] (hydrogen atom) | 481 |

ON=C(CC1CO1)c1ccncc1

| bond | radicals formed | bond dissociation enthalpy (kJ/mol) |
| --- | --- | --- |
| N-O | [OH] (hydroxyl radical) + [N]=C(CC1CO1)c1ccncc1 | 268 |
| C-C | ON=[C]c1ccncc1 + [CH2]C1CO1 | 392 |
| C-C | [CH2]C(=NO)c1ccncc1 + [CH]1CO1 | 352 |
| C-C | ON=[C]CC1CO1 + [c]1ccncc1 | 461 |
| O-H | [O]N=C(CC1CO1)c1ccncc1 + [H] (hydrogen atom) | 352 |
| C-H | ON=C([CH]C1CO1)c1ccncc1 + [H] (hydrogen atom) | 368 |
| C-H | ON=C(C[C]1CO1)c1ccncc1 + [H] (hydrogen atom) | 434 |
| C-H | ON=C(CC1[CH]O1)c1ccncc1 + [H] (hydrogen atom) | 434 |
| C-H | ON=C(CC1CO1)c1[c]cncc1 + [H] (hydrogen atom) | 473 |
| C-H | ON=C(CC1CO1)c1c[c]ncc1 + [H] (hydrogen atom) | 450 |